Reaction enthalpies from bond strengths, computed (gas phase, 298.15 K, bond dissociation enthalpies in kcal/mol, from a machine-learned potential, ±0.4 kcal/mol)

CC(C)C(F)Cl + hydrogen sulfide (S) -> FC(S)Cl + propane (CCC): ΔH 11.8 kcal/mol
  broken: C-C in CC(C)C(F)Cl 91.2, S-H in hydrogen sulfide (S) 90.9
  formed: C-S in FC(S)Cl 71.9, C-H in propane (CCC) 98.4